**Geometry (calculated, gas phase, Å, at the energy minimum)**

**N[C@H](COC(F)(F)F)[C@H]1CO1, C5H8F3NO2**

19
N[C@H](COC(F)(F)F)[C@H]1CO1
C -0.046 -0.677 -0.381
H -0.337 -1.378 0.400
C -1.150 1.171 0.807
H -2.405 0.969 2.608
O -1.024 2.293 1.681
F 0.932 -3.256 -0.655
H -1.999 1.231 0.134
H -0.629 0.570 2.860
F 0.415 -2.364 -2.535
H 0.896 0.669 0.970
H 0.602 2.558 -0.530
F 2.483 -2.492 -1.943
H 1.342 1.347 -1.334
N 0.472 1.626 -0.901
C 0.135 0.714 0.180
C -1.390 1.028 2.240
H -0.785 -0.669 -1.181
O 1.230 -1.068 -0.919
C 1.258 -2.271 -1.501

Rotational constants (GHz): 2.637, 0.476, 0.444

**N[C@H](COC(F)(F)F)[C@@H]1CO1, C5H8F3NO2**

19
N[C@H](COC(F)(F)F)[C@@H]1CO1
H -1.041 1.184 0.794
H -1.029 -0.045 -1.356
C -0.120 0.687 0.461
F -0.813 -3.179 -0.735
N 0.666 0.145 1.555
H 2.642 2.078 -1.248
C -0.515 -0.430 -0.475
O -1.413 -1.281 0.260
C 2.145 1.630 -0.398
H 0.958 0.899 2.163
H 0.365 -1.001 -0.768
C -1.823 -2.373 -0.393
H 0.148 2.206 -1.104
O 1.500 2.570 0.477
F -2.643 -3.046 0.393
F -2.474 -2.078 -1.525
C 0.688 1.702 -0.308
H 2.657 0.826 0.110
H 0.102 -0.493 2.099

Rotational constants (GHz): 2.893, 0.467, 0.452

**CO[C@H]1[C@H](NO)C[C@H]2CCSC[C@]21NN, C9H19N3O2S**

34
CO[C@H]1[C@H](NO)C[C@H]2CCSC[C@]21NN
C -1.402 -0.722 -0.341
H -3.362 0.526 1.058
H 0.509 2.540 0.049
H -2.158 -0.125 -0.851
H 0.904 2.301 2.007
C -2.685 1.099 1.694
O -1.438 1.317 1.065
C -0.756 0.115 0.786
H -0.708 -0.497 1.699
C 0.734 1.650 -0.536
C 2.314 -0.847 -1.261
H -3.529 -2.756 -0.566
H 1.674 0.351 -2.960
H 3.411 0.350 -2.686
H -0.020 1.604 -1.322
H 0.594 1.126 3.079
H -1.400 -2.432 0.732
C 2.444 0.353 -2.187
H -3.113 2.076 1.896
H 2.379 -1.765 -1.852
H 2.519 0.639 1.166
N 1.582 0.455 1.503
H -0.352 -2.150 -1.617
H -2.555 0.554 2.634
C 1.014 -0.877 -0.463
C 0.689 0.392 0.347
C -0.254 -1.118 -1.283
O -2.595 -2.689 -0.777
N 1.305 1.483 2.456
N -2.100 -1.847 0.281
H 1.103 -1.677 0.279
H 3.164 -0.852 -0.575
H -0.267 -0.492 -2.176
S 2.356 1.913 -1.280

Rotational constants (GHz): 0.744, 0.440, 0.334

**O=C(COC(F)(F)F)/N=C\c1cccs1, C8H6F3NO2S**

21
O=C(COC(F)(F)F)/N=C\c1cccs1
F -0.388 1.202 3.170
C 0.019 2.081 0.539
C 0.819 1.349 2.605
O 2.008 1.301 -0.578
H 0.334 -3.382 0.399
S -1.848 -1.942 -2.066
H 1.094 -0.956 -0.226
H -1.161 0.581 -3.093
C -0.565 0.465 -2.190
H -0.794 1.386 0.760
H -0.418 3.036 0.258
H -1.804 -4.098 -0.950
C -0.600 -0.856 -1.579
C 0.831 1.545 -0.631
F 1.145 0.150 2.109
C -0.179 -2.755 -0.313
C -1.290 -3.154 -1.009
N 0.064 1.502 -1.794
O 0.828 2.317 1.680
C 0.222 -1.439 -0.638
F 1.682 1.666 3.547

Rotational constants (GHz): 0.954, 0.318, 0.272